Calculated positions (Å), molecules relaxed and distorted. Atoms in the order of the SMILES, hydrogens last

**COC(=O)/C=C/C=C\C=C/Oc1ccccc1**

2.40 eV higher:
atom x y z
C1 -4.82 3.58 -4.38
O2 -3.77 3.79 -3.30
C3 -3.28 2.59 -2.98
O4 -3.66 1.48 -3.24
C5 -2.18 2.77 -1.99
C6 -1.53 1.82 -1.47
C7 -0.34 1.98 -0.63
C8 0.37 0.95 -0.03
C9 0.11 -0.40 -0.21
C10 0.87 -1.41 0.36
O11 1.97 -1.09 1.03
C12 2.53 -1.87 1.98
C13 1.60 -2.83 2.66
C14 2.25 -3.65 3.64
C15 3.58 -3.62 3.85
C16 4.36 -2.84 3.15
C17 3.85 -1.98 2.23
H18 -4.51 3.00 -5.20
H19 -5.20 4.59 -4.56
H20 -5.69 3.04 -3.80
H21 -1.91 3.84 -1.82
H22 -1.83 0.83 -1.77
H23 -0.03 2.91 -0.34
H24 1.22 1.22 0.70
H25 -0.73 -0.77 -0.75
H26 0.70 -2.53 0.20
H27 0.57 -2.75 2.48
H28 1.50 -4.35 4.24
H29 3.96 -4.38 4.63
H30 5.38 -2.82 3.29
H31 4.39 -1.23 1.60

Relaxed:
atom x y z
C1 -4.87 3.58 -4.30
O2 -3.77 3.74 -3.39
C3 -3.26 2.58 -2.94
O4 -3.68 1.50 -3.25
C5 -2.13 2.84 -2.02
C6 -1.47 1.81 -1.47
C7 -0.35 1.98 -0.57
C8 0.36 0.98 0.00
C9 0.12 -0.43 -0.17
C10 0.89 -1.38 0.38
O11 2.02 -1.06 1.06
C12 2.48 -1.97 1.99
C13 1.64 -2.80 2.71
C14 2.18 -3.67 3.65
C15 3.55 -3.69 3.88
C16 4.38 -2.83 3.17
C17 3.86 -1.97 2.22
H18 -4.56 3.02 -5.18
H19 -5.17 4.59 -4.57
H20 -5.69 3.06 -3.81
H21 -1.87 3.87 -1.82
H22 -1.79 0.81 -1.73
H23 -0.06 3.00 -0.35
H24 1.19 1.25 0.65
H25 -0.72 -0.78 -0.76
H26 0.70 -2.44 0.26
H27 0.57 -2.77 2.55
H28 1.53 -4.32 4.21
H29 3.97 -4.36 4.62
H30 5.45 -2.84 3.34
H31 4.48 -1.30 1.65

**Nc1ccc(/C=C\C=N\c2ccc(F)cc2)cc1**

Relaxed:
atom x y z
N1 -1.71 4.53 -1.83
C2 -1.65 3.55 -0.84
C3 -2.77 3.24 -0.08
C4 -2.68 2.31 0.95
C5 -1.48 1.65 1.23
C6 -1.45 0.66 2.32
C7 -0.75 -0.48 2.37
C8 0.02 -1.05 1.28
N9 0.72 -2.11 1.46
C10 1.44 -2.62 0.36
C11 2.13 -1.80 -0.54
C12 2.85 -2.36 -1.59
C13 2.86 -3.74 -1.73
F14 3.55 -4.29 -2.75
C15 2.20 -4.57 -0.84
C16 1.51 -4.01 0.21
C17 -0.36 1.99 0.48
C18 -0.43 2.93 -0.54
H19 -1.01 4.46 -2.55
H20 -2.63 4.68 -2.22
H21 -3.71 3.73 -0.28
H22 -3.56 2.08 1.53
H23 -2.07 0.90 3.18
H24 -0.78 -1.09 3.27
H25 -0.06 -0.59 0.29
H26 2.13 -0.73 -0.40
H27 3.40 -1.75 -2.29
H28 2.25 -5.64 -0.98
H29 0.99 -4.63 0.93
H30 0.60 1.55 0.72
H31 0.46 3.19 -1.10

0.56 eV higher:
atom x y z
N1 -1.71 4.52 -1.82
C2 -1.62 3.58 -0.83
C3 -2.74 3.25 -0.07
C4 -2.71 2.30 0.95
C5 -1.48 1.64 1.25
C6 -1.45 0.67 2.30
C7 -0.73 -0.48 2.37
C8 0.04 -1.06 1.26
N9 0.74 -2.05 1.44
C10 1.45 -2.64 0.34
C11 2.13 -1.79 -0.51
C12 2.88 -2.34 -1.62
C13 2.87 -3.71 -1.74
F14 3.55 -4.28 -2.74
C15 2.17 -4.54 -0.83
C16 1.46 -4.00 0.23
C17 -0.38 2.01 0.46
C18 -0.43 2.92 -0.53
H19 -1.03 4.47 -2.55
H20 -2.63 4.69 -2.23
H21 -3.70 3.76 -0.25
H22 -3.57 2.04 1.53
H23 -2.08 0.88 3.18
H24 -0.82 -1.09 3.29
H25 -0.07 -0.60 0.29
H26 2.10 -0.75 -0.40
H27 3.39 -1.74 -2.29
H28 2.23 -5.63 -1.01
H29 0.97 -4.66 0.90
H30 0.58 1.58 0.72
H31 0.45 3.20 -1.06

**CC(=O)O/C=C/C=C/C=C\F**

Relaxed:
atom x y z
C1 -4.50 1.16 -0.54
C2 -3.35 0.92 0.38
O3 -3.36 1.00 1.57
O4 -2.23 0.58 -0.34
C5 -1.09 0.32 0.37
C6 0.03 -0.01 -0.28
C7 1.27 -0.31 0.40
C8 2.40 -0.65 -0.23
C9 3.64 -0.94 0.46
C10 4.78 -1.29 -0.13
F11 4.87 -1.40 -1.47
H12 -4.25 1.96 -1.23
H13 -4.69 0.26 -1.13
H14 -5.38 1.42 0.04
H15 -1.17 0.41 1.45
H16 0.01 -0.07 -1.37
H17 1.26 -0.24 1.48
H18 2.41 -0.71 -1.31
H19 3.65 -0.88 1.54
H20 5.71 -1.51 0.36

0.36 eV higher:
atom x y z
C1 -4.50 1.16 -0.54
C2 -3.35 0.92 0.38
O3 -3.36 1.00 1.57
O4 -2.12 0.55 -0.41
C5 -1.09 0.32 0.37
C6 0.03 -0.01 -0.28
C7 1.27 -0.31 0.40
C8 2.40 -0.65 -0.23
C9 3.64 -0.94 0.46
C10 4.78 -1.29 -0.13
F11 4.87 -1.40 -1.47
H12 -4.25 1.96 -1.23
H13 -4.69 0.26 -1.13
H14 -5.38 1.42 0.04
H15 -1.17 0.41 1.45
H16 0.01 -0.07 -1.37
H17 1.26 -0.24 1.48
H18 2.41 -0.71 -1.31
H19 3.65 -0.88 1.54
H20 5.71 -1.51 0.36

**C=C/C=C(\C#N)C(=O)c1cccs1**

Relaxed:
atom x y z
C1 -3.42 -2.63 1.13
C2 -2.17 -2.30 0.80
C3 -1.82 -0.96 0.38
C4 -0.58 -0.54 0.04
C5 0.50 -1.47 0.08
N6 1.35 -2.26 0.12
C7 -0.41 0.89 -0.39
O8 -1.40 1.56 -0.59
C9 0.93 1.48 -0.55
C10 2.19 1.01 -0.27
C11 3.20 1.96 -0.56
C12 2.67 3.12 -1.07
S13 0.98 3.08 -1.17
H14 -4.22 -1.89 1.09
H15 -3.68 -3.63 1.44
H16 -1.38 -3.03 0.84
H17 -2.61 -0.22 0.32
H18 2.40 0.03 0.14
H19 4.25 1.79 -0.41
H20 3.21 4.00 -1.38

5.11 eV higher:
atom x y z
C1 -3.45 -2.55 1.04
C2 -2.10 -2.35 0.83
C3 -1.87 -0.90 0.47
C4 -0.65 -0.63 0.09
C5 0.47 -1.56 0.07
N6 1.41 -2.08 0.12
C7 -0.29 0.87 -0.38
O8 -1.47 1.59 -0.66
C9 1.04 1.44 -0.51
C10 2.23 1.04 -0.21
C11 3.08 1.97 -0.57
C12 2.70 3.04 -1.07
S13 1.08 2.94 -1.17
H14 -4.23 -1.94 1.12
H15 -3.64 -3.59 1.48
H16 -1.35 -3.04 0.83
H17 -2.68 -0.24 0.32
H18 2.33 0.04 0.18
H19 4.36 1.93 -0.46
H20 3.35 4.02 -1.41

**C/N=C(\C[N+](=O)[O-])C(=O)O**

Relaxed:
atom x y z
C1 -0.16 1.85 -0.58
N2 -0.49 0.51 -1.03
C3 -0.38 -0.48 -0.25
C4 0.04 -0.47 1.19
N5 1.42 0.09 1.37
O6 2.20 -0.05 0.45
O7 1.66 0.63 2.43
C8 -0.73 -1.83 -0.83
O9 -0.68 -2.84 -0.18
O10 -1.10 -1.80 -2.10
H11 0.86 2.07 -0.91
H12 -0.83 2.56 -1.07
H13 -0.22 1.98 0.50
H14 0.08 -1.49 1.57
H15 -0.62 0.13 1.82
H16 -1.04 -0.86 -2.37

4.06 eV higher:
atom x y z
C1 -0.16 1.85 -0.58
N2 -0.49 0.51 -1.03
C3 -0.38 -0.48 -0.25
C4 0.04 -0.47 1.19
N5 1.35 -0.07 1.05
O6 2.20 -0.05 0.45
O7 1.66 0.63 2.43
C8 -0.73 -1.83 -0.83
O9 -0.68 -2.84 -0.18
O10 -1.10 -1.80 -2.10
H11 0.86 2.07 -0.91
H12 -0.83 2.56 -1.07
H13 -0.22 1.98 0.50
H14 0.08 -1.49 1.57
H15 -0.62 0.13 1.82
H16 -1.04 -0.86 -2.37

**NCC(=O)O/N=C\c1cccs1**

Relaxed:
atom x y z
N1 -4.22 -0.58 -1.41
C2 -3.08 -0.37 -0.56
C3 -1.75 -0.38 -1.31
O4 -1.64 -0.54 -2.49
O5 -0.60 -0.17 -0.59
N6 -0.83 -0.01 0.80
C7 0.29 0.19 1.40
C8 1.64 0.27 0.89
C9 2.73 0.49 1.70
C10 3.95 0.54 0.99
C11 3.76 0.35 -0.35
S12 2.12 0.12 -0.76
H13 -4.24 0.12 -2.15
H14 -4.13 -1.46 -1.89
H15 -3.16 0.58 -0.03
H16 -3.04 -1.13 0.22
H17 0.17 0.31 2.47
H18 2.64 0.62 2.77
H19 4.91 0.70 1.45
H20 4.51 0.34 -1.13

0.24 eV higher:
atom x y z
N1 -4.24 -0.58 -1.42
C2 -3.09 -0.38 -0.59
C3 -1.76 -0.35 -1.32
O4 -1.63 -0.56 -2.50
O5 -0.56 -0.17 -0.58
N6 -0.85 -0.03 0.80
C7 0.26 0.17 1.42
C8 1.62 0.23 0.86
C9 2.72 0.48 1.69
C10 3.92 0.53 0.98
C11 3.80 0.36 -0.35
S12 2.12 0.11 -0.75
H13 -4.23 0.13 -2.13
H14 -4.11 -1.47 -1.89
H15 -3.20 0.56 -0.04
H16 -3.04 -1.15 0.20
H17 0.20 0.29 2.48
H18 2.60 0.63 2.78
H19 4.89 0.71 1.46
H20 4.52 0.35 -1.14

**O=NOC/C=C\CCl**

0.69 eV higher:
atom x y z
O1 0.79 -0.14 3.48
N2 0.87 -0.26 2.32
O3 -0.21 -1.22 1.97
C4 -0.31 -1.27 0.54
C5 -1.03 -0.11 -0.09
C6 -0.65 0.83 -0.98
C7 0.73 1.04 -1.29
Cl8 0.96 0.44 -3.07
H9 -0.75 -2.22 0.26
H10 0.71 -1.13 0.07
H11 -2.14 -0.17 0.16
H12 -1.38 1.59 -1.22
H13 1.44 0.43 -0.77
H14 1.09 2.11 -1.37

Relaxed:
atom x y z
O1 0.82 -0.12 3.45
N2 0.79 -0.26 2.29
O3 -0.25 -1.15 1.92
C4 -0.29 -1.23 0.48
C5 -1.10 -0.13 -0.10
C6 -0.65 0.85 -0.89
C7 0.76 1.03 -1.33
Cl8 0.96 0.49 -3.04
H9 -0.75 -2.20 0.28
H10 0.73 -1.25 0.10
H11 -2.15 -0.13 0.17
H12 -1.36 1.57 -1.27
H13 1.46 0.46 -0.74
H14 1.04 2.08 -1.31